## Conformers, calculated (isolated molecules, atoms numbered as in the SMILES, hydrogens last, ±0.4 kJ/mol)

### CC(C)(C)[C@@H](O)COc1ccccc1

conformer  shape                                                                                       ΔE (kJ/mol)
1          C1-C2-C5-O6 59°; C2-C5-O6-H25 172°; C2-C5-C7-O8 -178°; C5-C7-O8-C9 175°; C7-O8-C9-C10 4°    0.0
2          C1-C2-C5-O6 -66°; C2-C5-O6-H25 172°; C2-C5-C7-O8 180°; C5-C7-O8-C9 -82°; C7-O8-C9-C10 179°  4.7
3          C1-C2-C5-O6 63°; C2-C5-O6-H25 84°; C2-C5-C7-O8 -71°; C5-C7-O8-C9 -177°; C7-O8-C9-C10 180°   6.1

### Nc1cnccc1NC(=O)[C@@]12C[C@@H](F)CC[C@@H]1C2

conformer  shape                                                                                                       ΔE (kJ/mol)
1          H19-N1-C2-C3 -137°; C6-C7-N8-C9 134°; C7-N8-C9-O10 5°; N8-C9-C11-C12 -39°; hydrogen bond N1-H···O10 1.92 Å  0.0
2          H19-N1-C2-C3 -125°; C6-C7-N8-C9 -2°; C7-N8-C9-O10 2°; N8-C9-C11-C12 -54°                                    7.0
3          H19-N1-C2-C3 -110°; C6-C7-N8-C9 6°; C7-N8-C9-O10 5°; N8-C9-C11-C12 2°                                       8.7
4          H19-N1-C2-C3 -14°; C6-C7-N8-C9 -4°; C7-N8-C9-O10 -8°; N8-C9-C11-C12 177°                                    13.2
5          H19-N1-C2-C3 11°; C6-C7-N8-C9 7°; C7-N8-C9-O10 6°; N8-C9-C11-C12 90°                                        22.1

### Nc1cnccc1NC(=O)[C@@]12C[C@H](F)CC[C@@H]1C2

conformer  shape                                                                                                       ΔE (kJ/mol)
1          H19-N1-C2-C3 137°; C6-C7-N8-C9 -133°; C7-N8-C9-O10 -4°; N8-C9-C11-C12 19°; hydrogen bond N1-H···O10 1.93 Å  0.0
2          H19-N1-C2-C3 -10°; C6-C7-N8-C9 135°; C7-N8-C9-O10 1°; N8-C9-C11-C12 139°; hydrogen bond N1-H···O10 1.92 Å   2.0
3          H19-N1-C2-C3 11°; C6-C7-N8-C9 2°; C7-N8-C9-O10 5°; N8-C9-C11-C12 -24°                                       3.2
4          H19-N1-C2-C3 -13°; C6-C7-N8-C9 -4°; C7-N8-C9-O10 -9°; N8-C9-C11-C12 173°                                    4.0
5          H19-N1-C2-C3 107°; C6-C7-N8-C9 -1°; C7-N8-C9-O10 -7°; N8-C9-C11-C12 180°                                    14.5

### C=CC[C@@H](C=C)O/C=C\c1ccncc1

conformer  shape                                                                                       ΔE (kJ/mol)
1          C1-C2-C3-C4 122°; C2-C3-C4-C5 180°; C3-C4-C5-C6 -118°; C3-C4-O7-C8 171°; C4-O7-C8-C9 -176°  0.0
2          C1-C2-C3-C4 118°; C2-C3-C4-C5 64°; C3-C4-C5-C6 -119°; C3-C4-O7-C8 169°; C4-O7-C8-C9 176°    0.4
3          C1-C2-C3-C4 118°; C2-C3-C4-C5 -60°; C3-C4-C5-C6 -119°; C3-C4-O7-C8 170°; C4-O7-C8-C9 178°   0.7
4          C1-C2-C3-C4 120°; C2-C3-C4-C5 -63°; C3-C4-C5-C6 116°; C3-C4-O7-C8 158°; C4-O7-C8-C9 169°    2.0
5          C1-C2-C3-C4 108°; C2-C3-C4-C5 173°; C3-C4-C5-C6 121°; C3-C4-O7-C8 115°; C4-O7-C8-C9 176°    4.1